**Calculated tautomeric equilibria (gas phase, 298.15 K, ±0.9 kcal/mol)**

| tautomer A | tautomer B | ΔH (A to B) (kcal/mol) | ΔG (A to B) (kcal/mol) |
| --- | --- | --- | --- |
| O=C(NC1CCC(C=Cc2cccnn2)S1)c1ccccc1 | OC(=NC1CCC(C=Cc2cccnn2)S1)c1ccccc1 | 11.7 | 12.4 |